Geometry, calculated (gas phase, Å, at the energy minimum):

32
C11H19BrO
C 1.7951 -0.7625 -1.3860
H -0.5057 0.2338 2.8000
C 0.9546 1.8184 2.7326
C -0.6856 -0.3482 -1.7627
H -2.1992 -0.2126 1.2246
C -2.1495 -0.1827 0.1362
C -0.9876 -1.0187 -0.4130
C 0.6399 -0.7726 -2.3873
C -0.8341 1.1503 -1.4763
H 0.5392 -1.7850 -2.7892
H 2.6995 -1.1561 -1.8480
H -2.8661 1.6363 -0.8302
H 1.2009 -2.6346 -0.4928
H 0.8784 -0.1237 -3.2324
H -1.0789 1.7026 -2.3835
C 1.4167 -1.6107 -0.1891
H 2.0121 0.2487 -1.0412
Br 2.9408 -1.7862 1.0261
C 0.2133 -1.0367 0.5433
H -1.4931 -0.6363 -2.4434
H -1.2823 -2.0611 -0.5633
H 0.9459 1.9826 3.8091
C 0.5041 0.4146 2.4143
H -3.0884 -0.5915 -0.2382
H 0.0997 1.5490 -1.0836
H 1.9651 1.9804 2.3623
H -0.0334 -1.6745 1.3977
H 0.2932 2.5458 2.2646
O 0.5093 0.2711 1.0017
H -1.6407 1.9290 0.3900
H 1.1766 -0.3199 2.8638
C -1.9396 1.2509 -0.4061
SMILES: CCO[C@H]1[C@H]2CCC[C@H]2CC[C@H]1Br